## Calculated torsional profiles (isolated molecules, the rest relaxed at each angle, atoms numbered as in the SMILES, hydrogens last, ±0.4 kJ/mol)

### CO[C@@H]1CCC=C[C@@H]1C#N

C1-O2-C3-C4 angle (degrees)  torsional energy (kJ/mol)
0                            15
15                           13
30                           11
45                           11
60                           13
75                           16
90                           21
105                          25
120                          27
135                          22
150                          13
165                          4
180                          0
195                          0
210                          3
225                          6
240                          8
255                          6
270                          3
285                          2
300                          3
315                          6
330                          10
345                          14

### O=Cc1cccnc1

O1-C2-C3-C4 angle (degrees)  torsional energy (kJ/mol)
0                            0
15                           2
30                           6
45                           14
60                           22
75                           30
90                           32
105                          30
120                          22
135                          15
150                          8
165                          4
180                          3
195                          4
210                          8
225                          15
240                          22
255                          30
270                          32
285                          30
300                          22
315                          14
330                          6
345                          2

### O=[N+]([O-])c1ccc(CCl)cc1

O1-N2-C4-C5 angle (degrees)  torsional energy (kJ/mol)
0                            0
15                           1
30                           4
45                           9
60                           15
75                           21
90                           23
105                          21
120                          15
135                          9
150                          4
165                          1
180                          0
195                          1
210                          4
225                          9
240                          15
255                          21
270                          23
285                          21
300                          15
315                          9
330                          4
345                          1

### CBCCCl

B2-C3-C4-Cl5 angle (degrees)  torsional energy (kJ/mol)
0                             22
15                            20
30                            13
45                            3
60                            0
75                            1
90                            5
105                           11
120                           14
135                           9
150                           4
165                           1
180                           0
195                           1
210                           4
225                           9
240                           14
255                           11
270                           5
285                           1
300                           0
315                           3
330                           13
345                           20

### N/N=C/c1cccs1

N2-C3-C4-C5 angle (degrees)  torsional energy (kJ/mol)
0                            6
15                           6
30                           9
45                           13
60                           18
75                           22
90                           25
105                          23
120                          18
135                          11
150                          5
165                          1
180                          0
195                          1
210                          5
225                          11
240                          18
255                          23
270                          25
285                          22
300                          18
315                          13
330                          9
345                          6